**Reaction enthalpies from bond strengths, calculated (isolated molecules, 298.15 K, bond dissociation enthalpies in kcal/mol, machine-learned potential, ±0.5 kcal/mol)**

CC(=O)OCC=CC(=O)CCl + S (hydrogen sulfide) -> CC(=O)OCC=CC(=O)CS + Cl (hydrogen chloride); broken C-Cl in CC(=O)OCC=CC(=O)CCl 76.3, S-H in S (hydrogen sulfide) 90.9; formed C-S in CC(=O)OCC=CC(=O)CS 68.8, Cl-H in Cl (hydrogen chloride) 103.0; ΔH 167.2 - 171.8 = -4.6 kcal/mol